Reaction energies, computed (isolated molecules, 298.15 K, ±1.2 kcal/mol)

reaction: type; ΔH (kcal/mol)
- O=C(Oc1cccc(Oc2cc(Cl)ccn2)c1)c1ccno1 + methane (C) -> Cc1ccno1 + O=COc1cccc(Oc2cc(Cl)ccn2)c1: exchange of groups with methane; 2.9
- O=C(Oc1cccc(Oc2cc(Cl)ccn2)c1)c1ccno1 + water (O) -> O=C(O)c1ccno1 + Oc1cccc(Oc2cc(Cl)ccn2)c1: hydrolysis of the C(=O)-O bond; -1.9
- O=C(Oc1cccc(Oc2cc(Cl)ccn2)c1)c1ccno1 + nitric acid (O[N+](=O)[O-]) -> O=C(Oc1cccc(Oc2cc(Cl)ccn2)c1)c1cc([N+](=O)[O-])no1 + water (O): nitration of the aromatic ring with nitric acid; -20.0
- O=C(Oc1cccc(Oc2cc(Cl)ccn2)c1)c1ccno1 + nitric acid (O[N+](=O)[O-]) -> O=C(Oc1cccc(Oc2cc(Cl)cc([N+](=O)[O-])n2)c1)c1ccno1 + water (O): nitration of the aromatic ring with nitric acid; -27.0
- O=C(Oc1cccc(Oc2cc(Cl)ccn2)c1)c1ccno1 + chlorine (ClCl) -> O=C(Oc1cccc(Oc2cc(Cl)ccn2)c1)c1cc(Cl)no1 + hydrogen chloride (Cl): chlorination of the aromatic ring; -25.6
- O=C(Oc1cccc(Oc2cc(Cl)ccn2)c1)c1ccno1 + chlorine (ClCl) -> O=C(Oc1cc(Cl)cc(Oc2cc(Cl)ccn2)c1)c1ccno1 + hydrogen chloride (Cl): chlorination of the aromatic ring; -28.1